Bonds broken and formed (calculated, gas phase, 298.15 K, bond dissociation enthalpies in kcal/mol, ±0.6 kcal/mol)

COC(=O)c1ccnc(C2CC2)n1 + N (ammonia) -> CN (methylamine) + O=C(O)c1ccnc(C2CC2)n1: ΔH -1.7 kcal/mol
  broken: C-O in COC(=O)c1ccnc(C2CC2)n1 88.4, N-H in N (ammonia) 107.2
  formed: C-N in CN (methylamine) 84.2, O-H in O=C(O)c1ccnc(C2CC2)n1 113.1